Dissociation curves (computed, isolated molecules, molecules kept rigid in the shapes that they have in contact, zero with the same shapes far apart, from a machine-learned potential, ±0.1 kcal/mol)

N#CCC(O)O and FC(F)F (fluoroform), N···C

distance (Å)  interaction energy (kcal/mol)
2.81          -2.8
3.01          -5.1
3.21          -5.6
3.41          -5.3
3.61          -4.7
3.91          -3.7
4.21          -2.8
4.71          -1.7
5.21          -1.1
6.21          -0.5
7.21          -0.3
9.21          -0.1

C#N (hydrogen cyanide) and C#N (hydrogen cyanide), N···H

distance (Å)  interaction energy (kcal/mol)
1.82          -2.3
2.02          -4.3
2.22          -4.7
2.42          -4.5
2.62          -4.0
2.92          -3.2
3.22          -2.6
3.72          -1.8
4.22          -1.3
5.22          -0.8
6.22          -0.5
8.22          -0.2

Nc1ccon1 and CC (ethane), C···C

distance (Å)  interaction energy (kcal/mol)
3.14          -0.7
3.34          -2.0
3.54          -2.3
3.74          -2.1
3.94          -1.8
4.24          -1.3
4.54          -1.0
5.04          -0.5
5.54          -0.3
6.54          -0.1
7.54          -0.1
9.54          0.0

CC(=N)OCO and Cc1ccccc1 (toluene), C···C

distance (Å)  interaction energy (kcal/mol)
3.00          -2.9
3.20          -5.2
3.40          -5.8
3.60          -5.5
3.80          -4.8
4.10          -3.8
4.40          -2.8
4.90          -1.7
5.40          -1.1
6.40          -0.5
7.40          -0.2
9.40          -0.1

C#C/C(C)=C/[SiH3] and C (methane), C···C

distance (Å)  interaction energy (kcal/mol)
3.24          -0.6
3.44          -1.4
3.64          -1.6
3.84          -1.5
4.04          -1.3
4.34          -1.0
4.64          -0.7
5.14          -0.4
5.64          -0.2
6.64          -0.1
7.64          0.0
9.64          0.0

c1ccncc1 (pyridine) and CC(C)(C)C (neopentane), C···C

distance (Å)  interaction energy (kcal/mol)
3.36          -1.3
3.56          -2.5
3.76          -2.8
3.96          -2.6
4.16          -2.3
4.46          -1.8
4.76          -1.3
5.26          -0.8
5.76          -0.5
6.76          -0.2
7.76          -0.1
9.76          0.0